Computed tautomeric equilibria (isolated molecules, 298.15 K, from a machine-learned potential, ±1.7 kJ/mol)

tautomer A	tautomer B	ΔH (A to B) (kJ/mol)	ΔG (A to B) (kJ/mol)	B at equilibrium (%)
Nc1cc(C=O)on1	N=c1cc(C=O)o[nH]1	89.3	89.4	<1
OCc1ccc(O)o1	O=C1CC=C(CO)O1	-49.2	-46.5	>99
C=COC(=O)CC(N)=O	C=COC(=O)CC(=N)O	53.3	53.5	<1
C=COC(=O)CC(N)=O	C=COC(O)=CC(N)=O	38.0	39.3	<1
C=COC(=O)CC(N)=O	C=COC(O)=CC(=N)O	111.3	116.0	<1
C=COC(=O)CC(N)=O	C=COC(=O)C=C(N)O	25.1	28.8	<1
CSCCCCC(C)=O	C=C(O)CCCCSC	53.8	54.6	<1
CSCCCCC(C)=O	CSCCCC=C(C)O	30.7	35.1	<1
CC(=O)OC(C)C	C=C(O)OC(C)C	110.4	113.5	<1
CCCC(=O)OCC=O	CCCC(=O)OC=CO	27.9	27.4	<1
CCCC(=O)OCC=O	CCC=C(O)OC=CO	142.4	139.2	<1
CCCC(=O)OCC=O	CCC=C(O)OCC=O	109.5	107.0	<1
O=C(O)C1CCNCC1	OC(O)=C1CCNCC1	105.5	103.1	<1